Computed positions (Å), relaxed molecules. Atoms in the order of the SMILES, hydrogens last

NCOC(=O)C[N+](=O)[O-]:

Angles: N1–C2–O3 110°, C2–O3–C4 115°, O3–C4–O5 126°, O3–C4–C6 113°, O5–C4–C6 121°, C4–C6–N7 112°, C6–N7–O8 117°, C6–N7–O9 117°, O8–N7–O9 126°

15
NCOC(=O)C[N+](=O)[O-]
N 1.570 2.023 -0.974
C 0.589 1.733 -0.007
O 0.186 0.317 -0.089
C -0.731 -0.058 0.786
O -1.247 0.644 1.616
C -1.111 -1.521 0.660
N -0.362 -2.207 -0.425
O -0.853 -2.181 -1.541
O 0.699 -2.730 -0.122
H 1.234 1.885 -1.915
H 2.413 1.485 -0.839
H -0.306 2.326 -0.166
H 0.966 1.898 0.997
H -2.168 -1.590 0.425
H -0.882 -2.026 1.593

Fc1ccc(CO/C=C/c2ccco2)cc1:

Angles: F1–C2–C3 119°, F1–C2–C16 119°, C3–C2–C16 122°, C2–C3–C4 118°, C3–C4–C5 121°, C4–C5–C6 120°, C4–C5–C15 119°, C6–C5–C15 121°, C5–C6–O7 113°, C6–O7–C8 117°, O7–C8–C9 127°, C8–C9–C10 123°, C9–C10–C11 132°, C9–C10–O14 118°, C11–C10–O14 110°, C10–C11–C12 107°, C11–C12–C13 106°, C12–C13–O14 111°, C10–O14–C13 107°, C5–C15–C16 121°, C2–C16–C15 119°

27
Fc1ccc(CO/C=C/c2ccco2)cc1
F 1.202 3.359 -3.347
C 0.457 2.839 -2.357
C 0.713 3.229 -1.056
C -0.059 2.677 -0.039
C -1.068 1.761 -0.324
C -1.922 1.209 0.790
O -2.380 -0.111 0.548
C -1.469 -1.107 0.670
C -0.162 -0.985 0.941
C 0.713 -2.126 1.072
C 2.048 -2.220 1.327
C 2.364 -3.615 1.336
C 1.201 -4.263 1.085
O 0.182 -3.373 0.921
C -1.298 1.392 -1.647
C -0.533 1.928 -2.675
H 1.500 3.939 -0.853
H 0.135 2.961 0.988
H -1.380 1.246 1.739
H -2.831 1.798 0.894
H -1.931 -2.072 0.523
H 0.309 -0.021 1.055
H 2.717 -1.394 1.486
H 3.322 -4.071 1.505
H 0.937 -5.299 0.993
H -2.073 0.673 -1.871
H -0.693 1.649 -3.706

C=CC[C@@H](C(=O)O)c1ccco1:

Angles: C1–C2–C3 124°, C2–C3–C4 112°, C3–C4–C5 110°, C3–C4–C8 113°, C5–C4–C8 110°, C4–C5–O6 126°, C4–C5–O7 112°, O6–C5–O7 123°, C4–C8–C9 134°, C4–C8–O12 116°, C9–C8–O12 110°, C8–C9–C10 106°, C9–C10–C11 106°, C10–C11–O12 111°, C8–O12–C11 107°

22
C=CC[C@@H](C(=O)O)c1ccco1
C 2.861 -1.211 1.349
C 1.728 -1.121 0.653
C 1.510 -0.158 -0.470
C 0.360 0.811 -0.180
C 0.225 1.825 -1.301
O 0.799 1.780 -2.355
O -0.630 2.813 -0.973
C -0.938 0.111 0.038
C -1.806 0.053 1.078
C -2.865 -0.822 0.668
C -2.556 -1.222 -0.587
O -1.381 -0.665 -0.991
H 2.972 -1.928 2.149
H 3.709 -0.578 1.125
H 0.899 -1.774 0.904
H 2.418 0.414 -0.658
H 1.274 -0.695 -1.391
H 0.565 1.373 0.734
H -0.671 3.400 -1.738
H -1.703 0.570 2.014
H -3.734 -1.109 1.231
H -3.036 -1.869 -1.297

O=[N+]([O-])[SiH2]C[C@@H]1CO1:

Angles: O1–N2–O3 124°, O1–N2–Si4 116°, O3–N2–Si4 120°, N2–Si4–C5 105°, Si4–C5–C6 105°, C5–C6–C7 120°, C5–C6–O8 112°, C7–C6–O8 59°, C6–C7–O8 60°, C6–O8–C7 61°

15
O=[N+]([O-])[SiH2]C[C@@H]1CO1
O -2.087 2.913 0.777
N -1.417 2.278 -0.037
O -1.328 2.570 -1.231
Si -0.530 0.784 0.631
C 0.567 0.219 -0.770
C 1.223 -1.032 -0.257
C 0.411 -2.193 0.098
O 0.862 -1.300 1.128
H -1.657 -0.094 0.955
H 0.176 1.334 1.786
H 1.296 1.000 -0.982
H -0.001 0.055 -1.685
H 2.274 -1.194 -0.455
H -0.655 -2.164 -0.091
H 0.863 -3.173 0.134

O=C(CCF)OP(=O)(O)O:

Angles: O1–C2–C3 125°, O1–C2–O6 123°, C3–C2–O6 112°, C2–C3–C4 112°, C3–C4–F5 109°, C2–O6–P7 120°, O6–P7–O8 112°, O6–P7–O9 101°, O6–P7–O10 104°, O8–P7–O9 116°, O8–P7–O10 120°, O9–P7–O10 101°

16
O=C(CCF)OP(=O)(O)O
O -0.851 1.076 -0.313
C -0.063 0.292 0.149
C 0.971 0.610 1.189
C 1.302 2.079 1.231
F 2.013 2.411 0.090
O -0.029 -1.016 -0.205
P -1.261 -1.664 -1.060
O -2.410 -1.953 -0.226
O -0.543 -2.897 -1.707
O -1.420 -0.717 -2.290
H 0.558 0.291 2.149
H 1.861 0.013 1.005
H 0.401 2.688 1.251
H 1.928 2.308 2.092
H -0.908 -3.718 -1.367
H -1.550 0.194 -1.987

C=CCCOCOCC=C:

Angles: C1–C2–C3 124°, C2–C3–C4 113°, C3–C4–O5 114°, C4–O5–C6 114°, O5–C6–O7 114°, C6–O7–C8 112°, O7–C8–C9 110°, C8–C9–C10 125°

24
C=CCCOCOCC=C
C 0.269 0.320 -2.545
C -0.521 1.192 -1.921
C -1.441 0.842 -0.793
C -1.294 1.778 0.399
O 0.011 1.790 0.960
C 0.205 0.868 1.988
O 0.236 -0.463 1.559
C 1.389 -0.753 0.790
C 1.301 -2.131 0.228
C 0.275 -2.959 0.399
H 0.291 -0.722 -2.252
H 0.905 0.625 -3.363
H -0.517 2.231 -2.237
H -1.284 -0.190 -0.484
H -2.478 0.930 -1.133
H -1.490 2.804 0.085
H -2.022 1.514 1.173
H 1.154 1.145 2.453
H -0.611 0.919 2.712
H 2.282 -0.662 1.423
H 1.488 -0.028 -0.024
H 2.156 -2.437 -0.364
H -0.581 -2.668 0.990
H 0.278 -3.943 -0.045